Computed proton affinities (isolated molecules, 298.15 K, ±0.5 kcal/mol)

FCC[SiH2]C1CO1

ion formed,atom,proton affinity (kcal/mol)
FCC[SiH2]C1C[OH+]1,O,202.1

FCC[SiH2]c1ccncc1

ion formed,atom,proton affinity (kcal/mol)
FCC[SiH2]c1cc[nH+]cc1,N,227.5